# Conformers of N[C@@]1(C(=O)O)C[C@@](Cl)(S(=O)(=O)c2cnn[nH]2)[C@H](Cl)[C@@H]1CCO, computed (isolated molecules, atoms numbered as in the SMILES, hydrogens last, ±0.4 kJ/mol)

conformer	shape	relative energy (kJ/mol)
1	H23-N1-C2-C3 174°; N1-C2-C3-O4 139°; C2-C3-O5-H25 -180°; C6-C7-S9-O10 41°; C7-S9-C12-C13 89°; hydrogen bond N1-H···O10 2.20 Å	0.0
2	H23-N1-C2-C3 -65°; N1-C2-C3-O4 107°; C2-C3-O5-H25 175°; C6-C7-S9-O10 -78°; C7-S9-C12-C13 94°; hydrogen bond N16-H···O22 1.98 Å	1.1
3	H23-N1-C2-C3 -131°; N1-C2-C3-O4 173°; C2-C3-O5-H25 6°; C6-C7-S9-O10 63°; C7-S9-C12-C13 77°; hydrogen bond N1-H···O10 2.26 Å; hydrogen bond O5-H···N1 1.84 Å; hydrogen bond O22-H···O4 2.27 Å	2.8
4	H23-N1-C2-C3 55°; N1-C2-C3-O4 -105°; C2-C3-O5-H25 -176°; C6-C7-S9-O10 -62°; C7-S9-C12-C13 -84°; hydrogen bond N1-H···O22 2.01 Å; hydrogen bond O22-H···O4 2.26 Å	3.1
5	H23-N1-C2-C3 47°; N1-C2-C3-O4 -50°; C2-C3-O5-H25 178°; C6-C7-S9-O10 68°; C7-S9-C12-C13 -94°	5.7